Reaction thermochemistry (calculated, gas phase, 298.15 K, from a machine-learned potential, ±3 kJ/mol):

reaction	type	reaction enthalpy (kJ/mol)	ΔG (kJ/mol)	log10 K
C=Cc1cccc(OCC=O)c1 + BrBr (bromine) ⇌ O=CCOc1cccc(C(Br)CBr)c1	addition of bromine to the C=C bond	-109	-59	10.4
C=Cc1cccc(OCC=O)c1 + [H][H] (hydrogen) ⇌ CCc1cccc(OCC=O)c1	hydrogenation of the C=C bond	-118	-82	14.4
C=Cc1cccc(OCC=O)c1 + C (methane) ⇌ C=C (ethylene) + Cc1cccc(OCC=O)c1	exchange of groups with methane	29	23	-4.1
C=Cc1cccc(OCC=O)c1 + [H][H] (hydrogen) ⇌ C=Cc1cccc(OCCO)c1	hydrogenation of the C=O bond	-87	-51	8.9
C=Cc1cccc(OCC=O)c1 + O (water) ⇌ CC(O)c1cccc(OCC=O)c1	addition of water to the C=C bond	-40	7	-1.3
C=Cc1cccc(OCC=O)c1 + O (water) ⇌ O=CCOc1cccc(CCO)c1	addition of water to the C=C bond	-31	17	-2.9
C=Cc1cccc(OCC=O)c1 + O (water) ⇌ C=Cc1cccc(OCC(O)O)c1	hydration of the carbonyl group	-37	11	-2.0
C=Cc1cccc(OCC=O)c1 + Cl (hydrogen chloride) ⇌ O=CCOc1cccc(CCCl)c1	addition of hydrogen chloride to the C=C bond	-53	-8	1.5